# Calculated proton affinities of CCN1CCN(O)CC1 (gas phase, 298.15 K, ±2 kJ/mol)

ion formed,atom,proton affinity (kJ/mol)
CC[NH+]1CCN(O)CC1,N,964.4